# Calculated bonds broken and formed (isolated molecules, 298.15 K, bond dissociation enthalpies in kcal/mol, ±0.5 kcal/mol)

COc1nc(Br)co1 + ClCl → ClCOc1nc(Br)co1 + Cl; broken C-H in COc1nc(Br)co1 100.3, Cl-Cl in ClCl 57.8; formed C-Cl in ClCOc1nc(Br)co1 82.5, H-Cl in Cl 103.0; ΔH 158.1 - 185.5 = -27.4 kcal/mol